**Tautomeric equilibria (calculated, gas phase, 298.15 K, ±0.3 to 0.7 kcal/mol)**

tautomer A	tautomer B	ΔH (A to B) (kcal/mol)	ΔG (A to B) (kcal/mol)
C=C(O)CPCc1ccc([N+](=O)[O-])cc1	CC(=O)CPCc1ccc([N+](=O)[O-])cc1	-13.7	-14.1
CC(O)=CPCc1ccc([N+](=O)[O-])cc1	CC(=O)CPCc1ccc([N+](=O)[O-])cc1	-9.1	-9.1
C=C(O)CPc1ccc(N)cc1	CC(=O)CPc1ccc(N)cc1	-12.9	-13.2
CC(O)=CPc1ccc(N)cc1	CC(=O)CPc1ccc(N)cc1	-8.8	-9.0
C=C(O)NCP	CC(=O)NCP	-23.8	-24.9
CC(O)=NCP	CC(=O)NCP	-13.4	-13.8
CC(O)=NPCC(=O)O	CC(=O)NPCC(=O)O	-11.1	-10.9
C=C(O)NPC=C(O)O	CC(=O)NPCC(=O)O	-45.3	-45.6
CC(O)=NPC=C(O)O	CC(=O)NPCC(=O)O	-29.7	-29.7
CC(=O)NPC=C(O)O	CC(=O)NPCC(=O)O	-15.1	-15.3
C=C(O)NPCOc1ccccc1	CC(=O)NPCOc1ccccc1	-23.9	-24.2
CC(O)=NPCOc1ccccc1	CC(=O)NPCOc1ccccc1	-12.1	-12.7
C=C(O)OCPBr	CC(=O)OCPBr	-26.9	-27.4
C=C(O)OCPC(=O)O	CC(=O)OCPC(=O)O	-25.9	-26.5
C=C(O)OCPOC(F)(F)F	CC(=O)OCPOC(F)(F)F	-28.1	-28.2
C=C(O)OCPOc1ccccc1	CC(=O)OCPOc1ccccc1	-27.8	-27.7
C=C(O)OPCC(C)C	CC(=O)OPCC(C)C	-26.0	-26.1
C=C(O)OPC=[N+]([O-])O	CC(=O)OPC[N+](=O)[O-]	-37.3	-37.7
CC(=O)OPC=[N+]([O-])O	CC(=O)OPC[N+](=O)[O-]	-12.3	-12.9
C=C(O)OPC[N+](=O)[O-]	CC(=O)OPC[N+](=O)[O-]	-27.8	-27.9
C=C(O)PCc1ccc([N+](=O)[O-])cc1	CC(=O)PCc1ccc([N+](=O)[O-])cc1	-12.1	-12.6